A relaxed molecule, computed positions (Å). Atoms in the order of the SMILES, hydrogens last

24
C10H12S2
C -2.462 -3.226 -1.652
S -1.234 -2.022 -2.148
C -1.887 -0.539 -1.546
S -3.316 -0.371 -0.781
C -0.933 0.617 -1.778
C 0.000 0.784 -0.602
C -0.428 1.432 0.557
C 0.424 1.565 1.645
C 1.722 1.052 1.612
C 2.627 1.176 2.805
C 2.143 0.406 0.453
C 1.293 0.272 -0.641
H -2.580 -3.209 -0.572
H -3.414 -3.001 -2.124
H -2.089 -4.194 -1.981
H -1.529 1.516 -1.921
H -0.350 0.438 -2.683
H -1.433 1.830 0.603
H 0.078 2.078 2.533
H 3.668 1.029 2.524
H 2.377 0.433 3.562
H 2.534 2.159 3.266
H 3.148 0.008 0.399
H 1.641 -0.233 -1.533

SMILES: CSC(=S)Cc1ccc(C)cc1